Computed isomers (gas phase, 298.15 K, from a machine-learned potential, ±0.011 eV):

C15H22N2O2S:

isomer: relative enthalpy (eV)
O=S(=O)(N[C@H]1CC[C@H]2CCCC[C@@H]2C1)c1ccncc1: 0.000
O=S(=O)(N[C@H]1CC[C@@H]2CCCC[C@H]2C1)c1ccncc1: 0.010
O=S(=O)(N[C@H]1CC[C@@H]2CCCC[C@@H]2C1)c1ccncc1: 0.121
O=S(=O)(N[C@H]1CC[C@H]2CCCC[C@H]2C1)c1ccncc1: 0.141

C13H17NOS:

NC(=O)[C@H]1CC[C@H](c2ccccc2)C[C@@H]1S: 0.000
NC(=O)[C@H]1CC[C@@H](c2ccccc2)C[C@H]1S: 0.050
NC(=O)[C@H]1CC[C@H](c2ccccc2)C[C@H]1S: 0.068
NC(=O)[C@H]1CC[C@@H](c2ccccc2)C[C@@H]1S: 0.122

C14H23FN2:

C#C[C@H]1CN[C@H]2[C@@H](F)CC[C@@]2(C(C)(C)C)NC1: 0.000
C#C[C@H]1CN[C@H]2[C@H](F)CC[C@@]2(C(C)(C)C)NC1: 0.039
C#C[C@H]1CN[C@H]2[C@H](F)CC[C@]2(C(C)(C)C)NC1: 0.239
C#C[C@H]1CN[C@H]2[C@@H](F)CC[C@]2(C(C)(C)C)NC1: 0.304

C3H6N2O2:

C/N=N/CC(=O)O: 0.000
C/N=N\CC(=O)O: 0.320

C5H9NO:

O/N=C/CC1CC1: 0.000
O/N=C\CC1CC1: 0.036

C12H21F2N5O2SSi:

C[Si](C)(C)[C@]1(C(F)F)CNC[C@H]1/N=C/c1nnc(S(C)(=O)=O)[nH]1: 0.000
C[Si](C)(C)[C@]1(C(F)F)CNC[C@@H]1/N=C/c1nnc(S(C)(=O)=O)[nH]1: 0.005
C[Si](C)(C)[C@]1(C(F)F)CNC[C@H]1/N=C\c1nnc(S(C)(=O)=O)[nH]1: 0.167
C[Si](C)(C)[C@]1(C(F)F)CNC[C@@H]1/N=C\c1nnc(S(C)(=O)=O)[nH]1: 0.214